Vibrations (calculated, isolated molecules, harmonic)

CN(C)/C=C\[C@@H]([SiH3])C=O, C6H13NOSi:

Frequencies (harmonic, cm-1): 29, 63, 69, 128, 135, 163, 195, 222, 255, 287, 295, 326, 430, 500, 536, 601, 631, 682, 737, 798, 847, 931, 958, 962, 965, 1001, 1044, 1078, 1088, 1114, 1128, 1167, 1177, 1232, 1275, 1312, 1414, 1415, 1451, 1457, 1488, 1493, 1510, 1518, 1535, 1690, 1754, 2248, 2262, 2268, 2921, 2982, 2986, 3085, 3093, 3104, 3133, 3145, 3150, 3168
Zero-point energy: 470 kJ/mol
Entropy at 298.15 K (vibrations below 60 cm^-1 counted as 60): 449.8 J/(mol K)
Rotational constants (GHz): 2.090, 0.747, 0.622

CN(C)/C=C/CC=O, C6H11NO:

Frequencies (harmonic, cm-1): 52, 54, 123, 155, 198, 235, 254, 321, 369, 412, 464, 487, 579, 809, 833, 888, 964, 972, 1070, 1085, 1111, 1123, 1129, 1175, 1213, 1267, 1294, 1331, 1385, 1389, 1413, 1448, 1466, 1474, 1493, 1499, 1515, 1529, 1704, 1778, 2916, 2976, 2983, 3035, 3086, 3088, 3108, 3131, 3135, 3150, 3188
Zero-point energy: 430 kJ/mol
Entropy at 298.15 K (vibrations below 60 cm^-1 counted as 60): 401.4 J/(mol K)
Rotational constants (GHz): 5.892, 0.781, 0.732

COC(=O)[C@@H](C=O)/C=C/CC(C)=O, C9H12O4:

Frequencies (harmonic, cm-1): 19, 35, 40, 70, 82, 89, 116, 145, 152, 156, 210, 254, 261, 332, 352, 363, 405, 507, 540, 555, 606, 686, 789, 840, 849, 865, 908, 951, 987, 1006, 1020, 1046, 1054, 1096, 1139, 1179, 1186, 1202, 1227, 1253, 1265, 1293, 1328, 1332, 1373, 1396, 1422, 1471, 1481, 1482, 1486, 1497, 1508, 1712, 1776, 1781, 1805, 2948, 3042, 3058, 3067, 3069, 3112, 3121, 3149, 3154, 3166, 3168, 3186
Zero-point energy: 522 kJ/mol
Entropy at 298.15 K (vibrations below 60 cm^-1 counted as 60): 519.5 J/(mol K)
Rotational constants (GHz): 1.375, 0.351, 0.307

COC(=O)[C@@H](C=O)/C=C\Cc1ccccc1, C13H14O3:

Frequencies (harmonic, cm-1): 24, 39, 51, 55, 78, 86, 142, 146, 158, 183, 190, 255, 289, 310, 349, 409, 410, 434, 474, 531, 624, 631, 660, 701, 711, 738, 745, 776, 830, 855, 860, 909, 952, 958, 985, 989, 992, 1006, 1019, 1027, 1049, 1055, 1102, 1144, 1172, 1185, 1189, 1201, 1214, 1225, 1233, 1251, 1277, 1320, 1337, 1347, 1369, 1406, 1441, 1476, 1482, 1490, 1495, 1504, 1532, 1631, 1652, 1708, 1775, 1806, 2952, 3030, 3065, 3067, 3071, 3152, 3167, 3167, 3178, 3182, 3187, 3195, 3202, 3205
Zero-point energy: 637 kJ/mol
Entropy at 298.15 K (vibrations below 60 cm^-1 counted as 60): 531.0 J/(mol K)
Rotational constants (GHz): 0.754, 0.467, 0.359

COC(=O)[C@@H](C=O)/C=C/Oc1ccccc1, C12H12O4:

Frequencies (harmonic, cm-1): 14, 25, 39, 45, 65, 77, 144, 147, 162, 213, 232, 236, 303, 310, 350, 366, 420, 453, 484, 500, 554, 613, 625, 704, 736, 768, 778, 833, 839, 856, 911, 915, 964, 982, 1001, 1012, 1018, 1035, 1044, 1077, 1100, 1132, 1158, 1173, 1186, 1189, 1196, 1227, 1237, 1272, 1308, 1327, 1347, 1356, 1384, 1405, 1480, 1492, 1497, 1507, 1530, 1641, 1648, 1724, 1776, 1791, 2974, 3070, 3117, 3155, 3164, 3186, 3187, 3191, 3194, 3204, 3210, 3216
Zero-point energy: 573 kJ/mol
Entropy at 298.15 K (vibrations below 60 cm^-1 counted as 60): 534.7 J/(mol K)
Rotational constants (GHz): 1.124, 0.201, 0.182